**Enthalpies of isomers, computed (gas phase, 298.15 K)**

**C5H8O2S (±0.18 kcal/mol)**

| isomer | relative enthalpy (kcal/mol) |
| --- | --- |
| O=C(/C=C/CS)CO | 0.0 |
| O=C(/C=C\CS)CO | 0.9 |

**C8H17O4P (±0.2 kcal/mol)**

| isomer | relative enthalpy (kcal/mol) |
| --- | --- |
| CC(C)[C@H]1CCC[C@@H]1OP(=O)(O)O | 0.3 |
| CC(C)[C@H]1CCC[C@H]1OP(=O)(O)O | 0.0 |

**C13H19N3O2 (±0.8 kcal/mol)**

| isomer | relative enthalpy (kcal/mol) |
| --- | --- |
| c1cnnc(O[C@H]2N[C@H]3CCCCCC[C@@H]3O2)c1 | 7.3 |
| O=C(c1cnoc1)N1CCCC[C@H]2CCCN[C@H]21 | 6.0 |
| CN[C@H]1c2noc(C(N)=O)c2[C@@H]2CCCCC[C@@H]21 | 0.0 |

**C15H26N4 (±0.3 kcal/mol)**

| isomer | relative enthalpy (kcal/mol) |
| --- | --- |
| c1cc2c([nH]1)NCC[C@H](NC[C@H]1CCCCNC1)C2 | 3.2 |
| c1cc2c([nH]1)NCC[C@H](NC[C@@H]1CCCCNC1)C2 | 0.0 |

**C9H12BrNO2 (±0.2 kcal/mol)**

| isomer | relative enthalpy (kcal/mol) |
| --- | --- |
| O=C/C(=N/O)[C@H]1CCC[C@H]2C[C@@]21Br | 30.5 |
| O=C/C(=N/O)[C@H]1CCC[C@H]2C[C@]21Br | 0.0 |
| O=C/C(=N\O)[C@H]1CCC[C@H]2C[C@]21Br | 2.6 |
| O=C/C(=N/O)[C@H]1CCC[C@@H]2C[C@@]21Br | 2.1 |

**C10H12N6O2 (±0.3 kcal/mol)**

| isomer | relative enthalpy (kcal/mol) |
| --- | --- |
| C#C[C@]12CO[C@@H](C(=O)Nc3nnn[nH]3)[C@H]1CCN2 | 0.0 |
| C#C[C@]12CO[C@@H](C(=O)Nc3nnn[nH]3)[C@@H]1CCN2 | 12.7 |
| C#C[C@]12CO[C@H](C(=O)Nc3nnn[nH]3)[C@H]1CCN2 | 1.0 |
| C#C[C@]12CO[C@H](C(=O)Nc3nnn[nH]3)[C@@H]1CCN2 | 12.4 |